Computed electron affinities of radicals (gas phase, 298.15 K, machine-learned potential, ±2 kJ/mol):

radical: anion | electron affinity (kJ/mol)
C=Cc1cc(C)cc([NH])c1: C=Cc1cc(C)cc([NH-])c1 | 167
Cc1cccc(S(=O)(=O)N[CH]C(N)=O)c1: Cc1cccc(S(=O)(=O)N[CH-]C(N)=O)c1 | 197
[CH2]C(=O)Nc1cc[nH]c(=O)c1: [CH2-]C(=O)Nc1cc[nH]c(=O)c1 | 219
CC(=O)NC1=CC(=O)[N]C=C1: CC(=O)Nc1cc[n-]c(=O)c1 | 290
CC(=O)[N]c1cc[nH]c(=O)c1: CC(=O)[N-]c1cc[nH]c(=O)c1 | 300
[NH]C(=S)CC(F)F: [NH-]C(=S)CC(F)F | 308
C=CC(OC=CCC)B([O])O: C=CC(OC=CCC)B([O-])O | 316
Cc1cccc(S(=O)(=O)[N]CC(N)=O)c1: Cc1cccc(S(=O)(=O)[N-]CC(N)=O)c1 | 344
Cc1cccc(S(=O)(=O)NCC([NH])=O)c1: Cc1cccc(S(=O)(=O)NCC([NH-])=O)c1 | 358